Bond strengths, computed (isolated molecules, 298.15 K, ±0.02 eV)

COC(=O)CC(C)CC(C)(C)C:

bond	radicals formed	bond dissociation enthalpy (eV)
C-C	[CH2]C(=O)OC + C[CH]CC(C)(C)C	3.586
C-C	[CH2]C(C)CC(=O)OC + C[C](C)C (tert-butyl radical)	3.660
C-C	COC(=O)CC(C)C[C](C)C + [CH3] (methyl radical)	3.694
C-C	C[CH]CC(=O)OC + [CH2]C(C)(C)C	3.745
C-C	COC(=O)C[CH]CC(C)(C)C + [CH3] (methyl radical)	3.753
C-O	[CH3] (methyl radical) + CC(CC([O])=O)CC(C)(C)C	3.787
C-H	COC(=O)[CH]C(C)CC(C)(C)C + [H] (hydrogen atom)	4.034
C-C	CO[C]=O + [CH2]C(C)CC(C)(C)C	4.082
C-H	COC(=O)C[C](C)CC(C)(C)C + [H] (hydrogen atom)	4.134
C-H	COC(=O)CC(C)[CH]C(C)(C)C + [H] (hydrogen atom)	4.234
C-H	[CH2]OC(=O)CC(C)CC(C)(C)C + [H] (hydrogen atom)	4.336
C-O	C[O] (methoxy radical) + CC(C[C]=O)CC(C)(C)C	4.356
C-H	[CH2]C(CC(=O)OC)CC(C)(C)C + [H] (hydrogen atom)	4.403
C-H	[CH2]C(C)(C)CC(C)CC(=O)OC + [H] (hydrogen atom)	4.415

COC(=O)CC(C)CC(F)(F)F:

bond	radicals formed	bond dissociation enthalpy (eV)
C-C	[CH2]C(=O)OC + C[CH]CC(F)(F)F	3.653
C-O	[CH3] (methyl radical) + CC(CC([O])=O)CC(F)(F)F	3.836
C-C	COC(=O)C[CH]CC(F)(F)F + [CH3] (methyl radical)	3.852
C-C	C[CH]CC(=O)OC + [CH2]C(F)(F)F	3.952
C-C	CO[C]=O + [CH2]C(C)CC(F)(F)F	4.092
C-H	COC(=O)[CH]C(C)CC(F)(F)F + [H] (hydrogen atom)	4.111
C-H	COC(=O)C[C](C)CC(F)(F)F + [H] (hydrogen atom)	4.214
C-H	[CH2]OC(=O)CC(C)CC(F)(F)F + [H] (hydrogen atom)	4.316
C-O	C[O] (methoxy radical) + CC(C[C]=O)CC(F)(F)F	4.369
C-C	[CH2]C(C)CC(=O)OC + F[C](F)F	4.373
C-H	COC(=O)CC(C)[CH]C(F)(F)F + [H] (hydrogen atom)	4.419
C-H	[CH2]C(CC(=O)OC)CC(F)(F)F + [H] (hydrogen atom)	4.444
C-F	COC(=O)CC(C)C[C](F)F + [F] (fluorine atom)	5.504

COC(=O)CC(C)CC1CC1:

bond	radicals formed	bond dissociation enthalpy (eV)
C-C	[CH2]C(=O)OC + C[CH]CC1CC1	3.685
C-C	C[CH]CC(=O)OC + [CH2]C1CC1	3.714
C-O	[CH3] (methyl radical) + CC(CC([O])=O)CC1CC1	3.775
C-C	COC(=O)C[CH]CC1CC1 + [CH3] (methyl radical)	3.859
C-H	COC(=O)[CH]C(C)CC1CC1 + [H] (hydrogen atom)	4.063
C-C	CO[C]=O + [CH2]C(C)CC1CC1	4.100
C-H	COC(=O)C[C](C)CC1CC1 + [H] (hydrogen atom)	4.222
C-H	COC(=O)CC(C)[CH]C1CC1 + [H] (hydrogen atom)	4.225
C-C	[CH2]C(C)CC(=O)OC + [CH]1CC1	4.277
C-H	[CH2]OC(=O)CC(C)CC1CC1 + [H] (hydrogen atom)	4.311
C-O	C[O] (methoxy radical) + CC(C[C]=O)CC1CC1	4.351
C-H	[CH2]C(CC(=O)OC)CC1CC1 + [H] (hydrogen atom)	4.424
C-H	COC(=O)CC(C)C[C]1CC1 + [H] (hydrogen atom)	4.582
C-H	COC(=O)CC(C)CC1[CH]C1 + [H] (hydrogen atom)	4.722

COC(=O)CC(C)CCc1ccccc1:

bond	radicals formed	bond dissociation enthalpy (eV)
C-C	[CH2]C(C)CC(=O)OC + [CH2]c1ccccc1 (benzyl radical)	3.355
C-C	[CH2]C(=O)OC + C[CH]CCc1ccccc1	3.675
C-H	COC(=O)CC(C)C[CH]c1ccccc1 + [H] (hydrogen atom)	3.750
C-O	[CH3] (methyl radical) + CC(CCc1ccccc1)CC([O])=O	3.781
C-C	C[CH]CC(=O)OC + [CH2]Cc1ccccc1	3.846
C-C	COC(=O)C[CH]CCc1ccccc1 + [CH3] (methyl radical)	3.859
C-H	COC(=O)[CH]C(C)CCc1ccccc1 + [H] (hydrogen atom)	4.022
C-C	CO[C]=O + [CH2]C(C)CCc1ccccc1	4.076
C-H	COC(=O)C[C](C)CCc1ccccc1 + [H] (hydrogen atom)	4.218
C-H	COC(=O)CC(C)[CH]Cc1ccccc1 + [H] (hydrogen atom)	4.291
C-H	[CH2]OC(=O)CC(C)CCc1ccccc1 + [H] (hydrogen atom)	4.305
C-O	C[O] (methoxy radical) + CC(C[C]=O)CCc1ccccc1	4.350
C-H	[CH2]C(CCc1ccccc1)CC(=O)OC + [H] (hydrogen atom)	4.425
C-C	[CH2]CC(C)CC(=O)OC + [c]1ccccc1 (phenyl radical)	4.448
C-H	COC(=O)CC(C)CCc1[c]cccc1 + [H] (hydrogen atom)	4.876
C-H	COC(=O)CC(C)CCc1c[c]ccc1 + [H] (hydrogen atom)	4.878
C-H	COC(=O)CC(C)CCc1cc[c]cc1 + [H] (hydrogen atom)	4.892

COC(=O)CC(C)CF:

bond	radicals formed	bond dissociation enthalpy (eV)
C-C	[CH2]C(=O)OC + C[CH]CF	3.721
C-O	[CH3] (methyl radical) + CC(CF)CC([O])=O	3.817
C-C	COC(=O)C[CH]CF + [CH3] (methyl radical)	3.911
C-C	C[CH]CC(=O)OC + [CH2]F	3.966
C-C	CO[C]=O + [CH2]C(C)CF	4.097
C-H	COC(=O)[CH]C(C)CF + [H] (hydrogen atom)	4.123
C-H	COC(=O)C[C](C)CF + [H] (hydrogen atom)	4.254
C-H	[CH2]OC(=O)CC(C)CF + [H] (hydrogen atom)	4.313
C-H	COC(=O)CC(C)[CH]F + [H] (hydrogen atom)	4.337
C-O	C[O] (methoxy radical) + CC(CF)C[C]=O	4.365
C-H	[CH2]C(CF)CC(=O)OC + [H] (hydrogen atom)	4.453
C-F	[CH2]C(C)CC(=O)OC + [F] (fluorine atom)	4.930

COC(=O)CC(C)CN(C)C:

bond	radicals formed	bond dissociation enthalpy (eV)
C-N	C[N]CC(C)CC(=O)OC + [CH3] (methyl radical)	3.405
C-N	[CH2]C(C)CC(=O)OC + C[N]C	3.514
C-C	C[CH]CC(=O)OC + [CH2]N(C)C	3.542
C-C	[CH2]C(=O)OC + C[CH]CN(C)C	3.733
C-O	[CH3] (methyl radical) + CC(CC([O])=O)CN(C)C	3.791
C-C	COC(=O)C[CH]CN(C)C + [CH3] (methyl radical)	3.897
C-H	COC(=O)CC(C)[CH]N(C)C + [H] (hydrogen atom)	4.046
C-H	[CH2]N(C)CC(C)CC(=O)OC + [H] (hydrogen atom)	4.051
C-H	COC(=O)[CH]C(C)CN(C)C + [H] (hydrogen atom)	4.136
C-C	CO[C]=O + [CH2]C(C)CN(C)C	4.144
C-H	COC(=O)C[C](C)CN(C)C + [H] (hydrogen atom)	4.229
C-H	[CH2]OC(=O)CC(C)CN(C)C + [H] (hydrogen atom)	4.299
C-O	C[O] (methoxy radical) + CC(C[C]=O)CN(C)C	4.377
C-H	[CH2]C(CC(=O)OC)CN(C)C + [H] (hydrogen atom)	4.419

COCC(C)CBr:

bond	radicals formed	bond dissociation enthalpy (eV)
C-Br	[CH2]C(C)COC + [Br] (bromine atom)	3.135
C-C	[CH2]OC + C[CH]CBr	3.600
C-O	[CH3] (methyl radical) + CC(C[O])CBr	3.648
C-O	C[O] (methoxy radical) + [CH2]C(C)CBr	3.769
C-C	COC[CH]CBr + [CH3] (methyl radical)	3.784
C-C	C[CH]COC + [CH2]Br	3.925
C-H	COC[C](C)CBr + [H] (hydrogen atom)	4.087
C-H	CO[CH]C(C)CBr + [H] (hydrogen atom)	4.140
C-H	[CH2]OCC(C)CBr + [H] (hydrogen atom)	4.186
C-H	COCC(C)[CH]Br + [H] (hydrogen atom)	4.328
C-H	[CH2]C(CBr)COC + [H] (hydrogen atom)	4.431

COCC(C)CC(C)(C)C:

bond	radicals formed	bond dissociation enthalpy (eV)
C-C	[CH2]OC + C[CH]CC(C)(C)C	3.612
C-O	[CH3] (methyl radical) + CC(C[O])CC(C)(C)C	3.625
C-C	[CH2]C(C)COC + C[C](C)C (tert-butyl radical)	3.654
C-C	COCC(C)C[C](C)C + [CH3] (methyl radical)	3.693
C-O	C[O] (methoxy radical) + [CH2]C(C)CC(C)(C)C	3.738
C-C	C[CH]COC + [CH2]C(C)(C)C	3.771
C-C	COC[CH]CC(C)(C)C + [CH3] (methyl radical)	3.779
C-H	CO[CH]C(C)CC(C)(C)C + [H] (hydrogen atom)	4.133
C-H	COC[C](C)CC(C)(C)C + [H] (hydrogen atom)	4.157
C-H	[CH2]OCC(C)CC(C)(C)C + [H] (hydrogen atom)	4.169
C-H	COCC(C)[CH]C(C)(C)C + [H] (hydrogen atom)	4.241
C-H	[CH2]C(COC)CC(C)(C)C + [H] (hydrogen atom)	4.388
C-H	[CH2]C(C)(C)CC(C)COC + [H] (hydrogen atom)	4.419